# Calculated conformers (gas phase, atoms numbered as in the SMILES, hydrogens last, ±0.4 kJ/mol)

## Fc1ccc(N2CC2)cc1

conformer	shape	ΔE (kJ/mol)
1	C4-C5-N6-C7 58°	0.00
2	C4-C5-N6-C7 146°	12.08

## CN(C)C[C@@H](N=O)P(C)C

conformer	shape	ΔE (kJ/mol)
1	C1-N2-C4-C5 71°; N2-C4-C5-N6 62°; C4-C5-N6-O7 -140°; C4-C5-P8-C9 -74°	0.00
2	C1-N2-C4-C5 -155°; N2-C4-C5-N6 -76°; C4-C5-N6-O7 -142°; C4-C5-P8-C9 171°	2.05
3	C1-N2-C4-C5 -60°; N2-C4-C5-N6 84°; C4-C5-N6-O7 -143°; C4-C5-P8-C9 -68°	3.08
4	C1-N2-C4-C5 79°; N2-C4-C5-N6 67°; C4-C5-N6-O7 26°; C4-C5-P8-C9 -73°	3.60
5	C1-N2-C4-C5 74°; N2-C4-C5-N6 67°; C4-C5-N6-O7 -134°; C4-C5-P8-C9 -177°	6.98

## CS(=O)(=O)[C@@]1(NC(=O)N[C@@H]2CCCCSCC2)C[C@@H]2CCCC[C@H]21

conformer	shape	ΔE (kJ/mol)
1	C1-S2-C5-N6 53°; S2-C5-N6-C7 97°; C5-N6-C7-O8 147°; N6-C7-N9-C10 -175°; C7-N9-C10-C11 -73°; C18 on C19 equatorial; C5 on C24 equatorial; hydrogen bond N9-H···O4 1.93 Å	0.00
2	C1-S2-C5-N6 68°; S2-C5-N6-C7 -86°; C5-N6-C7-O8 -13°; N6-C7-N9-C10 -11°; C7-N9-C10-C11 -68°; C18 on C19 equatorial; C5 on C24 equatorial	4.69
3	C1-S2-C5-N6 -63°; S2-C5-N6-C7 88°; C5-N6-C7-O8 8°; N6-C7-N9-C10 -173°; C7-N9-C10-C11 -169°; C18 on C19 equatorial; C5 on C24 equatorial	8.93
4	C1-S2-C5-N6 -63°; S2-C5-N6-C7 88°; C5-N6-C7-O8 11°; N6-C7-N9-C10 -168°; C7-N9-C10-C11 -159°; C18 on C19 equatorial; C5 on C24 equatorial	9.74
5	C1-S2-C5-N6 -64°; S2-C5-N6-C7 88°; C5-N6-C7-O8 9°; N6-C7-N9-C10 -172°; C7-N9-C10-C11 -157°; C18 on C19 equatorial; C5 on C24 equatorial	12.46